# Geometry (computed, gas phase, Å, at the energy minimum)

34
C9H16F2N2O3S2
H -3.0565 -0.2957 0.3204
S -2.3815 1.8032 -0.4453
H -0.9696 -0.3146 -1.8816
C -2.1520 0.2844 0.4903
H -1.6723 -4.0790 -0.3950
C -0.9359 -0.5435 0.0414
S 0.2299 1.5711 -2.3426
H 2.0432 -1.0626 0.5657
H -1.8722 -3.4035 1.8301
C 1.6374 -0.4731 -0.2553
H 1.4222 -1.1330 -1.0905
N -2.4254 -3.4422 -0.1728
O 1.5212 2.3699 -0.1107
H 1.4539 1.0556 -2.5033
O -1.1257 -1.0439 -1.2606
O 2.6342 0.4430 -0.7185
C -0.8717 -1.7944 0.9513
H -0.7115 2.6611 1.0516
C -2.0941 -2.7022 1.0256
H 2.7520 1.2818 1.1385
H 3.7230 2.7156 -1.1951
H 0.4575 0.5139 1.2556
C 2.6883 1.5897 0.0880
H -2.0814 0.5207 1.5528
C 0.3638 1.6591 -0.4944
C -0.7942 2.5272 -0.0280
H -0.7286 3.5024 -0.5063
H 4.6523 1.9369 -0.0787
H -2.4993 -2.8109 -0.9592
F -0.6041 -1.3625 2.2253
F 0.1922 -2.5659 0.5870
H -2.9497 -2.1138 1.3512
C 0.3729 0.2792 0.1905
N 3.7816 2.4260 -0.2277

Structure: NCC(F)(F)[C@@]1(O)CSC[C@@]2(S)O[C@H](N)OC[C@@H]21

34
C9H16F2N2O3S2
F 0.5590 -2.8507 1.9659
S 2.3883 1.1783 1.6921
H -1.3333 -4.4212 1.4236
H -0.5035 3.6938 -3.1386
H -1.9319 -2.1257 1.6531
H -1.3371 0.2228 0.1904
H -1.8213 -1.9732 -0.0951
H 0.9418 1.9987 -2.3851
O -0.4152 2.4809 -0.9060
C -0.1396 1.9617 -2.2115
C -1.4199 -2.5000 0.7697
N -0.8084 2.7325 -3.1868
C 0.3658 -0.6498 1.1622
H 1.1207 -0.2070 -1.5756
H -0.2717 0.5369 2.5645
H 2.3778 -0.7982 0.3381
S -0.5751 2.5716 1.6616
H 2.1353 1.6118 -0.6427
H -1.8326 2.4702 1.2133
H -1.8046 2.7013 -3.0125
C 0.0492 -2.1430 0.9208
C 0.1407 1.7573 0.1866
N -1.6751 -3.9175 0.6165
C 1.6508 1.9820 0.2606
O -0.6028 0.6595 -2.3071
H -1.1829 -4.2806 -0.1886
F 0.7437 -2.5876 -0.1770
O -0.2450 -0.4180 2.4110
H 2.2459 -1.1370 2.0678
C -0.2527 0.2630 0.0638
H -0.3435 -1.1791 -1.5652
H 1.8442 3.0503 0.3398
C 1.8888 -0.4973 1.2642
C 0.0442 -0.1867 -1.3738

Structure: NCC(F)(F)[C@@]1(O)CSC[C@@]2(S)O[C@H](N)OC[C@H]21